Conformers (computed, gas phase, atoms numbered as in the SMILES, hydrogens last, ±0.4 kJ/mol)

Cc1ncnc(CC[C@@H]2CC[C@H]3CCC[C@H]32)n1:

| conformer | shape | energy above the lowest (kJ/mol) |
| --- | --- | --- |
| 1 | N5-C6-C7-C8 114°; C6-C7-C8-C9 -58°; C7-C8-C9-C10 -61° | 0.00 |
| 2 | N5-C6-C7-C8 111°; C6-C7-C8-C9 -59°; C7-C8-C9-C10 -62° | 0.04 |
| 3 | N5-C6-C7-C8 69°; C6-C7-C8-C9 69°; C7-C8-C9-C10 -174° | 1.59 |
| 4 | N5-C6-C7-C8 88°; C6-C7-C8-C9 -179°; C7-C8-C9-C10 -63° | 2.38 |
| 5 | N5-C6-C7-C8 54°; C6-C7-C8-C9 71°; C7-C8-C9-C10 -69° | 3.23 |

COC(CCl)(CCCO)OC:

| conformer | shape | energy above the lowest (kJ/mol) |
| --- | --- | --- |
| 1 | C1-O2-C3-C4 179°; O2-C3-C4-Cl5 178°; O2-C3-C6-C7 57°; C3-C6-C7-C8 -173°; C6-C7-C8-O9 -58° | 0.00 |
| 2 | C1-O2-C3-C4 60°; O2-C3-C4-Cl5 170°; O2-C3-C6-C7 -67°; C3-C6-C7-C8 173°; C6-C7-C8-O9 62° | 6.00 |
| 3 | C1-O2-C3-C4 -178°; O2-C3-C4-Cl5 -172°; O2-C3-C6-C7 102°; C3-C6-C7-C8 77°; C6-C7-C8-O9 52° | 7.59 |
| 4 | C1-O2-C3-C4 -180°; O2-C3-C4-Cl5 70°; O2-C3-C6-C7 -178°; C3-C6-C7-C8 84°; C6-C7-C8-O9 56° | 8.93 |
| 5 | C1-O2-C3-C4 176°; O2-C3-C4-Cl5 171°; O2-C3-C6-C7 -94°; C3-C6-C7-C8 177°; C6-C7-C8-O9 -66° | 9.38 |

C=COC/C=C\OC(F)(F)F:

| conformer | shape | energy above the lowest (kJ/mol) |
| --- | --- | --- |
| 1 | C1-C2-O3-C4 0°; C2-O3-C4-C5 -180°; O3-C4-C5-C6 -136°; C5-C6-O7-C8 170°; C6-O7-C8-F9 -60° | 0.00 |
| 2 | C1-C2-O3-C4 2°; C2-O3-C4-C5 77°; O3-C4-C5-C6 -131°; C5-C6-O7-C8 177°; C6-O7-C8-F9 -60° | 0.22 |
| 3 | C1-C2-O3-C4 -1°; C2-O3-C4-C5 78°; O3-C4-C5-C6 140°; C5-C6-O7-C8 -167°; C6-O7-C8-F9 -61° | 3.54 |
| 4 | C1-C2-O3-C4 -166°; C2-O3-C4-C5 72°; O3-C4-C5-C6 -122°; C5-C6-O7-C8 169°; C6-O7-C8-F9 -180° | 7.17 |

NCC(=O)c1cccc(Br)c1:

| conformer | shape | energy above the lowest (kJ/mol) |
| --- | --- | --- |
| 1 | H12-N1-C2-C3 58°; N1-C2-C3-O4 0°; C2-C3-C5-C6 -180° | 0.00 |
| 2 | H12-N1-C2-C3 56°; N1-C2-C3-O4 0°; C2-C3-C5-C6 0° | 0.13 |
| 3 | H12-N1-C2-C3 24°; N1-C2-C3-O4 -11°; C2-C3-C5-C6 -176° | 3.15 |
| 4 | H12-N1-C2-C3 -143°; N1-C2-C3-O4 10°; C2-C3-C5-C6 -3° | 3.53 |

CC(=O)O[C@@H]1C(=O)NC(=O)[C@@H]1C(F)F:

| conformer | shape | energy above the lowest (kJ/mol) |
| --- | --- | --- |
| 1 | C1-C2-O4-C5 -178°; C2-O4-C5-C6 -158°; C9-C11-C12-F13 -64° | 0.00 |
| 2 | C1-C2-O4-C5 176°; C2-O4-C5-C6 -162°; C9-C11-C12-F13 -53° | 6.36 |
| 3 | C1-C2-O4-C5 -177°; C2-O4-C5-C6 55°; C9-C11-C12-F13 -166° | 7.32 |

O=C(/C=C/O)OCc1ccccc1:

| conformer | shape | energy above the lowest (kJ/mol) |
| --- | --- | --- |
| 1 | O1-C2-C3-C4 0°; C3-C4-O5-H16 0°; O1-C2-O6-C7 2°; C2-O6-C7-C8 88°; O6-C7-C8-C9 86° | 0.00 |
| 2 | O1-C2-C3-C4 177°; C3-C4-O5-H16 0°; O1-C2-O6-C7 -4°; C2-O6-C7-C8 -86°; O6-C7-C8-C9 -84° | 1.89 |
| 3 | O1-C2-C3-C4 0°; C3-C4-O5-H16 0°; O1-C2-O6-C7 0°; C2-O6-C7-C8 -180°; O6-C7-C8-C9 -90° | 2.45 |
| 4 | O1-C2-C3-C4 0°; C3-C4-O5-H16 0°; O1-C2-O6-C7 -1°; C2-O6-C7-C8 -175°; O6-C7-C8-C9 47° | 3.03 |
| 5 | O1-C2-C3-C4 -179°; C3-C4-O5-H16 0°; O1-C2-O6-C7 0°; C2-O6-C7-C8 -180°; O6-C7-C8-C9 -92° | 3.77 |